**Calculated proton affinities (isolated molecules, 298.15 K, ±0.5 kcal/mol)**

CC(=O)Cn1ccnn1

ion formed          atom  proton affinity (kcal/mol)
CC(=O)Cn1cc[nH+]n1  N     220.9
CC(=O)Cn1ccn[nH+]1  N     211.7

CCc1cccc(S(=O)(=O)NC[N+](=O)[O-])c1

ion formed                               atom  proton affinity (kcal/mol)
CCc1cccc(S(=O)(=[OH+])NC[N+](=O)[O-])c1  O     194.9

CP(C)CCOc1cc[nH]n1

ion formed              atom  proton affinity (kcal/mol)
C[PH+](C)CCOc1cc[nH]n1  P     236.2
CP(C)CCOc1cc[nH][nH+]1  N     225.8